Conformers (computed, gas phase, atoms numbered as in the SMILES, hydrogens last, ±0.1 kcal/mol):

N#C[C@](O)(CF)CCN:

{"conformer": "1", "shape": "C2-C3-O4-H10 83°; C2-C3-C5-F6 -60°; C2-C3-C7-C8 -58°; C3-C7-C8-N9 -62°; C7-C8-N9-H17 165°; hydrogen bond O4-H···N9 1.88 Å", "energy_above_the_lowest_kcal_per_mol": 0.00}
{"conformer": "2", "shape": "C2-C3-O4-H10 -71°; C2-C3-C5-F6 68°; C2-C3-C7-C8 57°; C3-C7-C8-N9 73°; C7-C8-N9-H17 -170°", "energy_above_the_lowest_kcal_per_mol": 3.79}
{"conformer": "3", "shape": "C2-C3-O4-H10 -70°; C2-C3-C5-F6 63°; C2-C3-C7-C8 178°; C3-C7-C8-N9 -80°; C7-C8-N9-H17 -69°", "energy_above_the_lowest_kcal_per_mol": 4.46}
{"conformer": "4", "shape": "C2-C3-O4-H10 -67°; C2-C3-C5-F6 65°; C2-C3-C7-C8 -63°; C3-C7-C8-N9 -81°; C7-C8-N9-H17 65°; hydrogen bond N9-H···O4 2.25 Å", "energy_above_the_lowest_kcal_per_mol": 4.60}
{"conformer": "5", "shape": "C2-C3-O4-H10 -68°; C2-C3-C5-F6 65°; C2-C3-C7-C8 -63°; C3-C7-C8-N9 178°; C7-C8-N9-H17 -73°", "energy_above_the_lowest_kcal_per_mol": 4.66}

18
N#C[C@](O)(CF)CCN conformer 1, 0.00 kcal/mol
N 1.06 -1.02 -2.50
C 0.42 -0.42 -1.75
C -0.39 0.32 -0.74
O -1.58 -0.37 -0.47
C -0.84 1.65 -1.34
F 0.25 2.41 -1.70
C 0.47 0.54 0.50
C 0.98 -0.76 1.12
N -0.16 -1.59 1.55
H -1.34 -1.05 0.20
H -1.45 1.47 -2.22
H -1.41 2.19 -0.58
H 1.32 1.17 0.24
H -0.14 1.08 1.22
H 1.54 -1.32 0.37
H 1.67 -0.52 1.94
H 0.15 -2.54 1.73
H -0.54 -1.24 2.42

18
N#C[C@](O)(CF)CCN conformer 2, 3.79 kcal/mol
N 1.47 -1.18 2.31
C 0.73 -1.11 1.43
C -0.23 -0.98 0.30
O -1.24 -1.96 0.41
C 0.52 -1.17 -1.01
F 0.93 -2.49 -1.06
C -0.95 0.37 0.40
C -0.06 1.60 0.42
N 0.51 1.85 -0.90
H -0.83 -2.81 0.21
H -0.16 -0.99 -1.84
H 1.39 -0.52 -1.09
H -1.55 0.33 1.32
H -1.65 0.42 -0.43
H -0.66 2.44 0.80
H 0.76 1.45 1.12
H 1.22 2.56 -0.85
H -0.20 2.20 -1.53

18
N#C[C@](O)(CF)CCN conformer 3, 4.46 kcal/mol
N 1.54 2.66 -1.64
C 0.90 1.95 -0.99
C 0.09 1.00 -0.18
O -1.18 1.57 0.09
C 0.82 0.74 1.13
F 0.91 1.96 1.80
C -0.15 -0.25 -1.02
C -0.93 -1.35 -0.31
N -0.05 -2.11 0.59
H -1.04 2.30 0.71
H 1.83 0.37 0.96
H 0.26 0.05 1.74
H -0.70 0.07 -1.90
H 0.81 -0.64 -1.36
H -1.41 -1.98 -1.07
H -1.72 -0.90 0.29
H 0.61 -2.66 0.04
H -0.59 -2.77 1.13

18
N#C[C@](O)(CF)CCN conformer 4, 4.60 kcal/mol
N -2.38 1.64 -0.44
C -1.36 1.23 -0.09
C -0.04 0.71 0.35
O -0.20 -0.05 1.53
C 0.89 1.88 0.62
F 0.39 2.60 1.69
C 0.55 -0.18 -0.74
C -0.27 -1.43 -1.05
N -0.00 -2.48 -0.07
H -0.45 0.55 2.24
H 1.87 1.50 0.90
H 0.96 2.54 -0.24
H 0.64 0.43 -1.64
H 1.54 -0.49 -0.42
H -1.33 -1.15 -1.12
H 0.03 -1.80 -2.03
H -0.31 -2.19 0.84
H -0.51 -3.32 -0.32

CCC/C=C/CC(=O)O:

{"conformer": "1", "shape": "C1-C2-C3-C4 65°; C2-C3-C4-C5 -116°; C4-C5-C6-C7 -125°; C5-C6-C7-O8 -8°; C6-C7-O9-H21 179°", "energy_above_the_lowest_kcal_per_mol": 0.00}
{"conformer": "2", "shape": "C1-C2-C3-C4 -179°; C2-C3-C4-C5 -116°; C4-C5-C6-C7 -126°; C5-C6-C7-O8 -10°; C6-C7-O9-H21 179°", "energy_above_the_lowest_kcal_per_mol": 0.01}
{"conformer": "3", "shape": "C1-C2-C3-C4 -178°; C2-C3-C4-C5 -119°; C4-C5-C6-C7 127°; C5-C6-C7-O8 11°; C6-C7-O9-H21 -179°", "energy_above_the_lowest_kcal_per_mol": 0.08}
{"conformer": "4", "shape": "C1-C2-C3-C4 65°; C2-C3-C4-C5 -121°; C4-C5-C6-C7 126°; C5-C6-C7-O8 11°; C6-C7-O9-H21 -178°", "energy_above_the_lowest_kcal_per_mol": 0.16}
{"conformer": "5", "shape": "C1-C2-C3-C4 177°; C2-C3-C4-C5 118°; C4-C5-C6-C7 117°; C5-C6-C7-O8 -122°; C6-C7-O9-H21 -180°", "energy_above_the_lowest_kcal_per_mol": 0.29}

O=C(O)N(S)C1CC1:

{"conformer": "1", "shape": "O1-C2-O3-H9 -1°; O1-C2-N4-S5 165°; C2-N4-S5-H10 97°; C2-N4-C6-C7 -137°", "energy_above_the_lowest_kcal_per_mol": 0.00}
{"conformer": "2", "shape": "O1-C2-O3-H9 0°; O1-C2-N4-S5 6°; C2-N4-S5-H10 78°; C2-N4-C6-C7 141°", "energy_above_the_lowest_kcal_per_mol": 0.14}
{"conformer": "3", "shape": "O1-C2-O3-H9 -179°; O1-C2-N4-S5 167°; C2-N4-S5-H10 -81°; C2-N4-C6-C7 -142°", "energy_above_the_lowest_kcal_per_mol": 0.57}
{"conformer": "4", "shape": "O1-C2-O3-H9 -176°; O1-C2-N4-S5 -4°; C2-N4-S5-H10 -72°; C2-N4-C6-C7 -76°", "energy_above_the_lowest_kcal_per_mol": 3.58}
{"conformer": "5", "shape": "O1-C2-O3-H9 0°; O1-C2-N4-S5 0°; C2-N4-S5-H10 1°; C2-N4-C6-C7 -38°", "energy_above_the_lowest_kcal_per_mol": 7.21}

15
O=C(O)N(S)C1CC1 conformer 1, 0.00 kcal/mol
O -0.82 -0.02 2.14
C -0.83 -0.86 1.27
O -1.63 -1.94 1.29
N -0.04 -0.80 0.15
S 0.21 -2.15 -0.85
C 0.85 0.33 0.03
C 0.95 1.01 -1.30
C 0.24 1.68 -0.16
H -2.12 -1.86 2.12
H -0.71 -1.88 -1.78
H 1.75 0.27 0.63
H 1.92 1.37 -1.60
H 0.34 0.60 -2.09
H -0.84 1.73 -0.19
H 0.72 2.52 0.34

15
O=C(O)N(S)C1CC1 conformer 2, 0.14 kcal/mol
O -2.83 0.48 0.64
C -1.72 0.58 0.20
O -1.27 1.68 -0.44
N -0.74 -0.39 0.28
S -1.17 -1.90 0.91
C 0.49 -0.27 -0.47
C 1.75 -0.70 0.20
C 1.49 0.76 -0.03
H -2.02 2.28 -0.43
H -1.80 -2.40 -0.17
H 0.40 -0.46 -1.53
H 2.49 -1.21 -0.40
H 1.66 -1.07 1.21
H 2.04 1.27 -0.81
H 1.22 1.36 0.82

15
O=C(O)N(S)C1CC1 conformer 3, 0.57 kcal/mol
O 1.88 1.29 0.59
C 0.75 1.34 0.97
O 0.30 2.32 1.77
N -0.21 0.39 0.58
S -1.70 0.27 1.36
C 0.26 -0.73 -0.20
C -0.62 -1.22 -1.31
C 0.65 -0.47 -1.62
H -0.63 2.16 1.98
H -1.35 -0.46 2.44
H 0.84 -1.45 0.36
H -1.56 -0.70 -1.45
H -0.65 -2.28 -1.48
H 1.49 -1.01 -2.01
H 0.55 0.55 -1.96

15
O=C(O)N(S)C1CC1 conformer 4, 3.58 kcal/mol
O -1.46 1.22 2.40
C -1.03 1.05 1.30
O -1.33 1.88 0.28
N -0.20 -0.02 0.93
S 0.31 -1.06 2.17
C 0.56 0.02 -0.29
C -0.16 -0.21 -1.60
C 0.75 -1.26 -1.03
H -0.95 1.55 -0.54
H 1.19 -0.24 2.79
H 1.39 0.72 -0.30
H 0.16 0.35 -2.46
H -1.22 -0.42 -1.54
H 1.71 -1.42 -1.51
H 0.29 -2.14 -0.60

O=C(CB(O)O)Nc1nnon1:

{"conformer": "1", "shape": "O1-C2-C3-B4 -109°; C2-C3-B4-O5 2°; C3-B4-O5-H15 179°; C3-B4-O6-H16 3°; O1-C2-N7-C8 170°", "energy_above_the_lowest_kcal_per_mol": 0.00}
{"conformer": "2", "shape": "O1-C2-C3-B4 108°; C2-C3-B4-O5 -6°; C3-B4-O5-H15 -179°; C3-B4-O6-H16 179°; O1-C2-N7-C8 -173°", "energy_above_the_lowest_kcal_per_mol": 1.06}
{"conformer": "3", "shape": "O1-C2-C3-B4 109°; C2-C3-B4-O5 179°; C3-B4-O5-H15 180°; C3-B4-O6-H16 -179°; O1-C2-N7-C8 -172°", "energy_above_the_lowest_kcal_per_mol": 2.16}
{"conformer": "4", "shape": "O1-C2-C3-B4 0°; C2-C3-B4-O5 -91°; C3-B4-O5-H15 177°; C3-B4-O6-H16 -177°; O1-C2-N7-C8 179°", "energy_above_the_lowest_kcal_per_mol": 3.42}

17
O=C(CB(O)O)Nc1nnon1 conformer 1, 0.00 kcal/mol
O -0.41 -1.00 2.64
C -0.32 -0.79 1.45
C 0.94 -0.98 0.66
B 1.60 0.38 0.18
O 1.00 1.55 0.53
O 2.75 0.42 -0.55
N -1.48 -0.37 0.78
C -1.64 0.10 -0.49
N -0.71 -0.02 -1.51
N -1.23 0.51 -2.53
O -2.48 0.95 -2.21
N -2.73 0.69 -0.89
H 0.76 -1.60 -0.21
H 1.63 -1.50 1.32
H 1.48 2.32 0.20
H 3.10 -0.44 -0.78
H -2.26 -0.22 1.40

17
O=C(CB(O)O)Nc1nnon1 conformer 2, 1.06 kcal/mol
O 0.43 -1.34 -2.50
C 0.04 -0.66 -1.58
C -0.94 -1.11 -0.55
B -0.32 -1.39 0.87
O 1.04 -1.33 1.00
O -1.18 -1.73 1.86
N 0.55 0.64 -1.47
C 0.38 1.55 -0.47
N 1.05 2.76 -0.54
N 0.73 3.41 0.49
O -0.13 2.66 1.24
N -0.34 1.46 0.61
H -1.39 -2.03 -0.93
H -1.74 -0.37 -0.43
H 1.39 -1.51 1.87
H -0.79 -1.91 2.72
H 1.22 0.89 -2.18

17
O=C(CB(O)O)Nc1nnon1 conformer 3, 2.16 kcal/mol
O -0.16 -2.21 1.83
C -0.01 -1.15 1.28
C 1.24 -0.73 0.58
B 1.12 -0.68 -1.00
O 2.23 -0.29 -1.68
O -0.05 -1.07 -1.57
N -1.09 -0.25 1.32
C -1.28 0.94 0.68
N -0.34 1.59 -0.09
N -0.87 2.65 -0.50
O -2.15 2.72 -0.01
N -2.39 1.61 0.75
H 1.57 0.25 0.92
H 2.00 -1.46 0.86
H 2.15 -0.27 -2.63
H -0.08 -1.04 -2.53
H -1.90 -0.61 1.80

17
O=C(CB(O)O)Nc1nnon1 conformer 4, 3.42 kcal/mol
O -1.00 -1.88 -0.16
C -0.26 -0.94 0.01
C -0.63 0.49 -0.27
B -2.12 0.52 -0.80
O -2.30 0.44 -2.15
O -3.11 0.65 0.12
N 1.03 -1.20 0.50
C 2.06 -0.35 0.76
N 3.25 -0.87 1.24
N 4.03 0.10 1.40
O 3.38 1.25 1.05
N 2.10 0.95 0.63
H 0.08 0.90 -0.99
H -0.51 1.07 0.65
H -3.22 0.41 -2.44
H -4.00 0.62 -0.22
H 1.22 -2.18 0.67

C=CO[C@H](C=C)P(C)C:

{"conformer": "1", "shape": "C1-C2-O3-C4 7°; C2-O3-C4-C5 -83°; O3-C4-C5-C6 -9°; O3-C4-P7-C8 49°", "energy_above_the_lowest_kcal_per_mol": 0.00}
{"conformer": "2", "shape": "C1-C2-O3-C4 1°; C2-O3-C4-C5 -76°; O3-C4-C5-C6 142°; O3-C4-P7-C8 -66°", "energy_above_the_lowest_kcal_per_mol": 1.15}
{"conformer": "3", "shape": "C1-C2-O3-C4 -6°; C2-O3-C4-C5 -131°; O3-C4-C5-C6 -3°; O3-C4-P7-C8 50°", "energy_above_the_lowest_kcal_per_mol": 1.70}
{"conformer": "4", "shape": "C1-C2-O3-C4 6°; C2-O3-C4-C5 -81°; O3-C4-C5-C6 -14°; O3-C4-P7-C8 170°", "energy_above_the_lowest_kcal_per_mol": 1.88}
{"conformer": "5", "shape": "C1-C2-O3-C4 -175°; C2-O3-C4-C5 -70°; O3-C4-C5-C6 128°; O3-C4-P7-C8 52°", "energy_above_the_lowest_kcal_per_mol": 2.14}

CCCOC(=O)[C@H](N)S(C)(=O)=O:

{"conformer": "1", "shape": "C1-C2-C3-O4 -59°; C2-C3-O4-C5 -82°; C3-O4-C5-O6 -3°; O4-C5-C7-N8 20°; C5-C7-N8-H21 -50°", "energy_above_the_lowest_kcal_per_mol": 0.00}
{"conformer": "2", "shape": "C1-C2-C3-O4 -63°; C2-C3-O4-C5 -180°; C3-O4-C5-O6 -2°; O4-C5-C7-N8 19°; C5-C7-N8-H21 -171°", "energy_above_the_lowest_kcal_per_mol": 0.55}
{"conformer": "3", "shape": "C1-C2-C3-O4 -178°; C2-C3-O4-C5 -82°; C3-O4-C5-O6 -4°; O4-C5-C7-N8 19°; C5-C7-N8-H21 -50°", "energy_above_the_lowest_kcal_per_mol": 0.56}
{"conformer": "4", "shape": "C1-C2-C3-O4 -179°; C2-C3-O4-C5 -178°; C3-O4-C5-O6 -2°; O4-C5-C7-N8 19°; C5-C7-N8-H21 -171°", "energy_above_the_lowest_kcal_per_mol": 0.76}
{"conformer": "5", "shape": "C1-C2-C3-O4 -64°; C2-C3-O4-C5 107°; C3-O4-C5-O6 0°; O4-C5-C7-N8 21°; C5-C7-N8-H21 -171°", "energy_above_the_lowest_kcal_per_mol": 1.20}